A molecule relaxed and distorted: calculated positions (Å); atoms in the order of the SMILES, hydrogens last

**CC/C(=C\CCl)C1CC1**

417.2 kJ/mol higher:
22
positions
C -1.088 -0.557 2.137
C -0.488 -1.095 0.847
C -0.104 0.083 -0.095
C -0.800 0.596 -1.042
C -2.139 0.174 -1.457
Cl -2.128 -0.863 -3.037
C 1.330 0.462 0.258
C 2.549 -0.170 -0.176
C 2.227 1.261 -0.746
H -0.461 0.102 2.777
H -2.118 0.154 1.890
H -1.454 -1.402 2.837
H -1.239 -1.776 0.242
H 0.088 -1.680 1.064
H -0.328 1.414 -1.735
H -2.574 -0.545 -0.753
H -2.781 0.823 -1.589
H 1.492 0.847 1.268
H 2.308 -1.006 -1.030
H 3.406 -0.462 0.268
H 2.739 2.093 -0.370
H 1.721 1.305 -1.718

Relaxed:
22
positions
C -1.160 -0.529 2.152
C -0.535 -1.073 0.867
C -0.064 0.029 -0.045
C -0.795 0.530 -1.049
C -2.155 0.071 -1.431
Cl -2.114 -0.824 -2.998
C 1.296 0.544 0.265
C 2.490 -0.148 -0.347
C 2.140 1.261 -0.741
H -0.466 0.123 2.681
H -2.054 0.052 1.927
H -1.439 -1.339 2.824
H -1.248 -1.721 0.357
H 0.326 -1.696 1.118
H -0.388 1.333 -1.651
H -2.598 -0.603 -0.708
H -2.826 0.909 -1.597
H 1.432 0.848 1.297
H 2.282 -0.922 -1.070
H 3.361 -0.310 0.269
H 2.774 2.059 -0.385
H 1.740 1.409 -1.732